**Bonds broken and formed, calculated (isolated molecules, 298.15 K, bond dissociation enthalpies in kJ/mol, ±1.8 kJ/mol)**

OC(=S)CCl + C -> CC(O)=S + CCl
Broken: C-C in OC(=S)CCl 359.2, C-H in C 438.0
Formed: C-C in CC(O)=S 386.7, C-H in CCl 414.8
ΔH = 797.2 - 801.5 = -4.3 kJ/mol

S=CCS + OO -> O + OC(S)C=S
Broken: H-C in S=CCS 314.8, O-O in OO 209.5
Formed: H-O in O 496.4, C-O in OC(S)C=S 303.9
ΔH = 524.3 - 800.3 = -276.0 kJ/mol

C#CCCC=[N+]=[N-] + [H][H] -> C=[N+]=[N-] + C#CCC
Broken: C-C in C#CCCC=[N+]=[N-] 362.5, H-H in [H][H] 435.4
Formed: C-H in C=[N+]=[N-] 411.5, C-H in C#CCC 428.2
ΔH = 797.9 - 839.7 = -41.8 kJ/mol